**(CdS)18 clusters by shape (machine-learned potential, ±0.017 eV), computed**

| shape | neighbours per atom | length × width × height (Å) | energy above the lowest of the shapes tried (eV) |
| --- | --- | --- | --- |
| stack of 6 rings of 6 atoms | 3.7 | 13.1 × 5.5 × 4.8 | 1.77 |
| hollow cage | 3.0 | 10.5 × 7.7 × 6.8 | 0.00 |

Lowest (Å):
36
Cd18S18
S       0.279      2.596     -5.259
Cd     -1.787      1.248     -4.792
Cd     -0.228      3.274     -2.907
S      -2.667      2.801     -3.053
Cd      1.958      0.942     -4.794
S      -2.376     -1.032     -5.266
Cd     -0.175     -2.148     -4.799
S       2.096     -1.520     -5.264
S       1.156      3.706     -0.978
S       3.744      0.927     -3.054
Cd      2.789      1.878     -1.028
Cd     -3.023      1.491     -1.034
Cd     -0.230      3.355      1.040
S      -2.630      2.855      0.991
Cd     -2.715     -1.819     -2.916
S      -3.792     -0.838     -0.993
S      -1.082     -3.691     -3.064
Cd      2.940     -1.422     -2.912
S       2.626     -2.855     -0.995
Cd      0.225     -3.350     -1.041
S       3.776      0.842      0.989
Cd      3.014     -1.489      1.030
S       1.075      3.697      3.065
Cd      2.703      1.821      2.917
Cd     -2.946      1.431      2.914
Cd      0.168      2.157      4.801
S      -2.103      1.524      5.266
Cd     -2.799     -1.867      1.024
S      -3.753     -0.919      3.052
S      -1.164     -3.695      0.977
S       2.660     -2.791      3.054
Cd      0.221     -3.264      2.906
S       2.367      1.040      5.268
Cd      1.777     -1.240      4.795
Cd     -1.967     -0.938      4.791
S      -0.288     -2.590      5.259